**Proton affinities (computed, gas phase, 298.15 K, ±0.5 kcal/mol)**

C=COCC=CF:

{"ion_formed": "C=C[OH+]CC=CF", "atom": "O", "proton_affinity_kcal_per_mol": 186.9}

C=COCC=CN:

{"ion_formed": "C=COCC=C[NH3+]", "atom": "N", "proton_affinity_kcal_per_mol": 216.7}

C=COCC=COC:

{"ion_formed": "C=COCC=C[OH+]C", "atom": "O", "proton_affinity_kcal_per_mol": 199.3}
{"ion_formed": "C=C[OH+]CC=COC", "atom": "O", "proton_affinity_kcal_per_mol": 198.8}

C=COCC=CP(C)C:

{"ion_formed": "C=COCC=C[PH+](C)C", "atom": "P", "proton_affinity_kcal_per_mol": 231.6}

C=COCC=CS(C)=O:

{"ion_formed": "C=COCC=CS(C)=[OH+]", "atom": "O", "proton_affinity_kcal_per_mol": 217.0}
{"ion_formed": "C=C[OH+]CC=CS(C)=O", "atom": "O", "proton_affinity_kcal_per_mol": 184.1}